Bonds broken and formed, calculated (isolated molecules, 298.15 K, bond dissociation enthalpies in kJ/mol, from a machine-learned potential, ±2 kJ/mol)

ClCc1ccncc1 + hydrogen fluoride (F) -> FCCl + pyridine (c1ccncc1)
Broken: C-C in ClCc1ccncc1 416.6, F-H in hydrogen fluoride (F) 570.3
Formed: C-F in FCCl 459.0, C-H in pyridine (c1ccncc1) 468.2
ΔH = 986.9 - 927.2 = 59.7 kJ/mol